Vibrations (calculated, isolated molecules, harmonic)

NC(=O)CBC(F)(F)F, C3H5BF3NO

Harmonic vibrations (cm^-1): 34, 54, 90, 131, 186, 270, 338, 440, 459, 517, 522, 548, 583, 594, 696, 766, 798, 873, 902, 1008, 1071, 1115, 1125, 1164, 1177, 1208, 1337, 1371, 1472, 1638, 1788, 2695, 3074, 3160, 3579, 3710
Zero-point energy: 242.2 kJ/mol
Entropy at 298.15 K (vibrations below 60 cm^-1 counted as 60): 403.3 J/(mol K)
Rotational constants (GHz): 3.321, 0.903, 0.841

NC(=O)CB[SiH3], C2H8BNOSi

Harmonic vibrations (cm^-1): 33, 106, 122, 148, 166, 302, 393, 434, 484, 556, 580, 610, 681, 740, 822, 857, 900, 944, 958, 978, 1065, 1138, 1151, 1244, 1369, 1437, 1629, 1756, 2222, 2241, 2248, 2605, 2976, 3081, 3612, 3756
Zero-point energy: 265.2 kJ/mol
Entropy at 298.15 K (vibrations below 60 cm^-1 counted as 60): 378.8 J/(mol K)
Rotational constants (GHz): 5.227, 1.676, 1.407

NCBC(N)=O, C2H7BN2O

Harmonic vibrations (cm^-1): 57, 85, 162, 205, 232, 253, 306, 454, 553, 567, 682, 822, 856, 898, 966, 1068, 1079, 1115, 1195, 1264, 1387, 1459, 1467, 1626, 1664, 1676, 2636, 2886, 3054, 3516, 3585, 3604, 3739
Zero-point energy: 269.9 kJ/mol
Entropy at 298.15 K (vibrations below 60 cm^-1 counted as 60): 364.8 J/(mol K)
Rotational constants (GHz): 8.931, 1.721, 1.563

NCBc1ccncc1, C6H9BN2

Harmonic vibrations (cm^-1): 54, 102, 153, 203, 245, 297, 381, 428, 465, 569, 634, 677, 749, 762, 817, 875, 888, 920, 952, 998, 1005, 1020, 1076, 1096, 1102, 1133, 1155, 1241, 1243, 1286, 1300, 1350, 1392, 1436, 1455, 1524, 1574, 1637, 1668, 2590, 2957, 2990, 3170, 3173, 3190, 3211, 3502, 3584
Zero-point energy: 384.2 kJ/mol
Entropy at 298.15 K (vibrations below 60 cm^-1 counted as 60): 380.8 J/(mol K)
Rotational constants (GHz): 3.949, 1.004, 0.814

NCCB[C@H]1CO1, C4H10BNO

Harmonic vibrations (cm^-1): 55, 67, 123, 182, 266, 278, 302, 372, 530, 620, 796, 820, 854, 881, 885, 918, 952, 1014, 1044, 1086, 1112, 1115, 1155, 1169, 1204, 1255, 1263, 1312, 1357, 1407, 1425, 1429, 1521, 1532, 1660, 2607, 2985, 2998, 3030, 3069, 3105, 3147, 3201, 3494, 3580
Zero-point energy: 377.9 kJ/mol
Entropy at 298.15 K (vibrations below 60 cm^-1 counted as 60): 377.2 J/(mol K)
Rotational constants (GHz): 5.160, 1.436, 1.260

NCCBCO, C3H10BNO

Harmonic vibrations (cm^-1): 40, 104, 145, 165, 225, 297, 326, 388, 517, 561, 631, 806, 859, 898, 922, 989, 1048, 1095, 1102, 1114, 1196, 1210, 1226, 1250, 1337, 1368, 1400, 1418, 1428, 1462, 1526, 1659, 2571, 2964, 2976, 2993, 3006, 3042, 3072, 3499, 3584, 3855
Zero-point energy: 360.5 kJ/mol
Entropy at 298.15 K (vibrations below 60 cm^-1 counted as 60): 368.7 J/(mol K)
Rotational constants (GHz): 9.088, 1.467, 1.366